# Computed deprotonation enthalpies (gas phase, 298.15 K, ±2 kJ/mol)

## C[Si](C)(C)OC=CC(=O)O

ion formed	atom	deprotonation enthalpy (kJ/mol)
C[Si](C)(C)OC=CC(=O)[O-]	O	1445

## CC(=O)c1cccc2ccc(S(C)(=O)=O)cc12

ion formed	atom	deprotonation enthalpy (kJ/mol)
[CH2-]C(=O)c1cccc2ccc(S(C)(=O)=O)cc12	C	1466
[CH2-]S(=O)(=O)c1ccc2cccc(C(C)=O)c2c1	C	1499

## OB(O)c1ccc(Oc2ccccc2)s1

ion formed	atom	deprotonation enthalpy (kJ/mol)
[O-]B(O)c1ccc(Oc2ccccc2)s1	O	1453

## C#CCC(=O)OCC(C)C

ion formed	atom	deprotonation enthalpy (kJ/mol)
C#C[CH-]C(=O)OCC(C)C	C	1471
[C-]#CCC(=O)OCC(C)C	C	1560

## OC1Cc2nn[nH]c21

ion formed	atom	deprotonation enthalpy (kJ/mol)
OC1Cc2nn[n-]c21	N	1409

## Oc1ccncc1Cc1ccccc1

ion formed	atom	deprotonation enthalpy (kJ/mol)
[O-]c1ccncc1Cc1ccccc1	O	1405

## O=[N+]([O-])NC1CCCC1C(F)(F)F

ion formed	atom	deprotonation enthalpy (kJ/mol)
O=[N+]([O-])[N-]C1CCCC1C(F)(F)F	N	1394

## COCC(O)CP(C)(C)=O

ion formed	atom	deprotonation enthalpy (kJ/mol)
COCC([O-])CP(C)(C)=O	O	1512

## Cc1nncn1C(N)=O

ion formed	atom	deprotonation enthalpy (kJ/mol)
Cc1nncn1C([NH-])=O	N	1398

## CCNC(=O)C(CCN)c1ccccc1

ion formed	atom	deprotonation enthalpy (kJ/mol)
CC[N-]C(=O)C(CCN)c1ccccc1	N	1468
CCNC(=O)[C-](CCN)c1ccccc1	C	1500